Geometry and vibrations (computed, isolated molecules, Å, at the energy minimum)

NCBr, CH4BrN

Vibrational wavenumbers, cm⁻¹: 287, 394, 538, 800, 844, 1128, 1170, 1276, 1387, 1503, 1680, 3131, 3208, 3542, 3634
Zero-point energy: 146.7 kJ/mol
Entropy at 298.15 K (vibrations below 60 cm^-1 counted as 60): 283.3 J/(mol K)
Rotational constants (GHz): 34.457, 3.665, 3.447

7
NCBr CH4BrN
N -0.79 -0.55 -0.03
C 0.20 0.42 -0.27
Br 1.78 0.37 0.97
H -1.21 -0.46 0.88
H -0.44 -1.49 -0.15
H 0.65 0.30 -1.25
H -0.19 1.42 -0.14

NCC(F)F, C2H5F2N

Vibrational wavenumbers, cm⁻¹: 126, 251, 269, 398, 514, 734, 872, 874, 918, 1070, 1137, 1184, 1217, 1383, 1401, 1414, 1416, 1483, 1676, 3063, 3097, 3114, 3515, 3600
Zero-point energy: 207.7 kJ/mol
Entropy at 298.15 K (vibrations below 60 cm^-1 counted as 60): 307.8 J/(mol K)
Rotational constants (GHz): 7.168, 4.232, 3.477

10
NCC(F)F C2H5F2N
N 0.11 0.68 -1.29
C 0.51 0.46 0.08
C -0.26 -0.61 0.81
F -0.14 -1.80 0.16
F -1.59 -0.30 0.82
H 0.21 -0.18 -1.83
H -0.87 0.93 -1.33
H 1.57 0.18 0.10
H 0.41 1.39 0.64
H 0.06 -0.76 1.84

NCCN, C2H8N2

Vibrational wavenumbers, cm⁻¹: 186, 232, 290, 350, 506, 824, 864, 894, 937, 1016, 1064, 1133, 1186, 1228, 1333, 1348, 1411, 1446, 1507, 1517, 1647, 1659, 2958, 3002, 3072, 3093, 3504, 3508, 3594, 3597
Zero-point energy: 292.5 kJ/mol
Entropy at 298.15 K (vibrations below 60 cm^-1 counted as 60): 297.1 J/(mol K)
Rotational constants (GHz): 14.597, 5.301, 4.468

12
NCCN C2H8N2
N 0.11 0.45 -1.45
C -0.35 -0.62 -0.55
C -0.32 -0.11 0.88
N 1.05 0.18 1.26
H 0.30 0.08 -2.37
H -0.61 1.15 -1.56
H 0.34 -1.45 -0.64
H -1.35 -0.98 -0.79
H -0.99 0.75 0.96
H -0.71 -0.89 1.54
H 1.44 0.82 0.58
H 1.09 0.64 2.16

NCOC(F)(F)F, C2H4F3NO

Vibrational wavenumbers, cm⁻¹: 37, 109, 193, 375, 383, 440, 449, 601, 627, 689, 802, 883, 946, 1002, 1181, 1203, 1262, 1266, 1315, 1403, 1448, 1537, 1684, 3093, 3156, 3544, 3635
Zero-point energy: 199.0 kJ/mol
Entropy at 298.15 K (vibrations below 60 cm^-1 counted as 60): 348.6 J/(mol K)
Rotational constants (GHz): 5.145, 1.646, 1.620

11
NCOC(F)(F)F C2H4F3NO
N -0.55 1.89 -0.28
C -0.47 0.60 0.28
O 0.47 -0.23 -0.47
C 0.62 -1.48 -0.02
F 1.49 -2.11 -0.78
F -0.53 -2.17 -0.04
F 1.06 -1.52 1.25
H -0.88 1.87 -1.23
H 0.34 2.37 -0.25
H -1.44 0.11 0.24
H -0.12 0.66 1.31

NCOc1ccccc1, C7H9NO

Vibrational wavenumbers, cm⁻¹: 58, 126, 174, 238, 362, 370, 419, 435, 517, 609, 622, 703, 765, 802, 831, 881, 897, 960, 978, 996, 1007, 1023, 1048, 1105, 1171, 1188, 1201, 1258, 1272, 1329, 1361, 1400, 1424, 1492, 1529, 1538, 1635, 1654, 1680, 3039, 3093, 3184, 3190, 3205, 3212, 3222, 3529, 3617
Zero-point energy: 396.9 kJ/mol
Entropy at 298.15 K (vibrations below 60 cm^-1 counted as 60): 370.2 J/(mol K)
Rotational constants (GHz): 4.953, 0.926, 0.787

18
NCOc1ccccc1 C7H9NO
N 1.13 0.66 -3.26
C 1.11 0.19 -1.93
O -0.13 0.52 -1.29
C -0.30 0.13 -0.00
C -1.52 0.47 0.58
C -1.79 0.12 1.89
C -0.84 -0.57 2.65
C 0.38 -0.90 2.06
C 0.66 -0.56 0.74
H 0.39 0.25 -3.80
H 1.02 1.67 -3.30
H 1.93 0.66 -1.36
H 1.24 -0.89 -1.92
H -2.25 1.00 -0.02
H -2.74 0.38 2.33
H -1.04 -0.85 3.67
H 1.12 -1.44 2.63
H 1.61 -0.83 0.32

C#CCN(C)N=O, C4H6N2O

Vibrational wavenumbers, cm⁻¹: 36, 92, 126, 222, 315, 326, 365, 395, 495, 654, 680, 745, 867, 953, 976, 1068, 1136, 1207, 1351, 1366, 1381, 1450, 1473, 1479, 1512, 1519, 2183, 3052, 3056, 3119, 3128, 3166, 3462
Zero-point energy: 259.3 kJ/mol
Entropy at 298.15 K (vibrations below 60 cm^-1 counted as 60): 364.9 J/(mol K)
Rotational constants (GHz): 6.223, 1.567, 1.453

13
C#CCN(C)N=O C4H6N2O
C 0.63 0.93 -2.46
C 0.23 1.04 -1.33
C -0.28 1.14 0.04
N -0.00 -0.04 0.82
C -0.49 -1.36 0.45
N 0.81 0.11 1.85
O 1.06 -0.92 2.46
H 1.00 0.85 -3.46
H -1.35 1.33 0.01
H 0.20 1.97 0.56
H -1.06 -1.79 1.27
H 0.35 -2.01 0.24
H -1.11 -1.25 -0.44